Electron affinities of radicals (calculated, isolated molecules, 298.15 K, from a machine-learned potential, ±0.7 kcal/mol):

| radical | anion | electron affinity (kcal/mol) |
| --- | --- | --- |
| [O]Cc1csc(Cc2ccccc2)n1 | [O-]Cc1csc(Cc2ccccc2)n1 | 51.3 |
| CC(F)(F)c1cc(C=C([O])C#N)cc(C(=O)O)c1CCO | CC(F)(F)c1cc(C=C([O-])C#N)cc(C(=O)O)c1CCO | 78.1 |
| O=CC1=N[N]C(c2ccco2)=C1 | O=Cc1cc(-c2ccco2)[n-]n1 | 78.9 |
| CC(F)(F)c1cc(C=C(O)C#N)cc(C([O])=O)c1CCO | CC(F)(F)c1cc(C=C(O)C#N)cc(C(=O)[O-])c1CCO | 99.7 |